# Geometry and vibrations of N#C[C@@H]1CC[C@H]1Cc1ccccc1, C12H13N, calculated (isolated molecules, Å, at the energy minimum)

26
N#C[C@@H]1CC[C@H]1Cc1ccccc1 C12H13N
H -2.17 -2.31 -1.89
C 0.55 -1.11 1.02
H 0.12 -1.23 2.02
H 1.79 4.07 0.20
H 2.60 -0.09 -0.46
C 0.92 0.33 0.81
C -1.74 -0.88 -0.30
C 2.00 0.69 -0.00
C -0.43 -1.66 -0.00
H 1.45 -1.73 0.99
C 2.31 2.03 -0.22
H -1.56 0.20 -0.25
C 1.55 3.03 0.37
C 0.17 1.35 1.41
H 0.34 -2.47 -1.97
C -0.13 -1.60 -1.52
H 3.15 2.28 -0.85
H 0.44 -0.70 -1.77
H -0.70 -2.68 0.27
C -2.92 -1.21 0.47
C -1.64 -1.37 -1.77
N -3.85 -1.50 1.10
H -0.11 3.46 1.66
H -0.66 1.09 2.05
H -1.93 -0.68 -2.54
C 0.48 2.69 1.19

Frequencies (harmonic, cm-1): 33, 59, 79, 111, 151, 201, 261, 266, 355, 414, 433, 481, 522, 532, 574, 629, 641, 717, 755, 775, 795, 830, 864, 888, 933, 946, 951, 990, 1007, 1016, 1018, 1044, 1052, 1078, 1085, 1112, 1138, 1173, 1200, 1215, 1228, 1235, 1239, 1264, 1268, 1291, 1332, 1338, 1364, 1374, 1403, 1486, 1488, 1492, 1512, 1534, 1632, 1654, 2284, 3034, 3062, 3072, 3081, 3082, 3088, 3132, 3150, 3166, 3169, 3187, 3196, 3208
Zero-point energy: 5.974 eV
Entropy at 298.15 K (vibrations below 60 cm^-1 counted as 60): 443.1 J/(mol K)
Rotational constants (GHz): 1.435, 0.514, 0.447